Deprotonation enthalpies (calculated, isolated molecules, 298.15 K, ±1.9 kJ/mol)

N#CCC1=NOCC1

ion formed	atom	deprotonation enthalpy (kJ/mol)
N#C[CH-]C1=NOCC1	C	1440

OCC1CCOC1

ion formed	atom	deprotonation enthalpy (kJ/mol)
[O-]CC1CCOC1	O	1553

O=CC1C=CCCC1

ion formed	atom	deprotonation enthalpy (kJ/mol)
O=C[C-]1C=CCCC1	C	1463